Computed isomers of C7H10O2 (gas phase, 298.15 K, from a machine-learned potential, ±0.4 kcal/mol)

isomer,relative enthalpy (kcal/mol)
C=CCCC(=O)OC=C,0.0
C#C[C@@H](O)/C=C/COC,51.7